Proton affinities (calculated, isolated molecules, 298.15 K, from a machine-learned potential, ±0.5 kcal/mol):

**CC#CC=CC#N**

{"ion_formed": "CC#CC=CC#[NH+]", "atom": "N", "proton_affinity_kcal_per_mol": 194.6}

**O=S(=O)(NCF)c1cccc(Br)c1**

{"ion_formed": "O=S(=[OH+])(NCF)c1cccc(Br)c1", "atom": "O", "proton_affinity_kcal_per_mol": 189.2}

**COC(=O)NCCO**

{"ion_formed": "COC(=[OH+])NCCO", "atom": "O", "proton_affinity_kcal_per_mol": 217.3}
{"ion_formed": "C[OH+]C(=O)NCCO", "atom": "O", "proton_affinity_kcal_per_mol": 196.4}